Conformers, calculated (isolated molecules, atoms numbered as in the SMILES, hydrogens last, machine-learned potential, ±0.004 eV)

CO[C@@H](F)CC=O:

conformer: shape | relative energy (eV)
1: C1-O2-C3-F4 74°; O2-C3-C5-C6 76°; C3-C5-C6-O7 13° | 0.000
2: C1-O2-C3-F4 67°; O2-C3-C5-C6 169°; C3-C5-C6-O7 -15° | 0.021
3: C1-O2-C3-F4 66°; O2-C3-C5-C6 -178°; C3-C5-C6-O7 143° | 0.054
4: C1-O2-C3-F4 -67°; O2-C3-C5-C6 174°; C3-C5-C6-O7 -112° | 0.128
5: C1-O2-C3-F4 -69°; O2-C3-C5-C6 -79°; C3-C5-C6-O7 134° | 0.156

CO[C@@H](F)CCO:

1: C1-O2-C3-F4 65°; O2-C3-C5-C6 -53°; C3-C5-C6-O7 76°; C5-C6-O7-H16 -54°; hydrogen bond O7-H···O2 2.06 Å | 0.000
2: C1-O2-C3-F4 69°; O2-C3-C5-C6 65°; C3-C5-C6-O7 63°; C5-C6-O7-H16 -178° | 0.034
3: C1-O2-C3-F4 68°; O2-C3-C5-C6 -180°; C3-C5-C6-O7 -64°; C5-C6-O7-H16 175° | 0.036
4: C1-O2-C3-F4 66°; O2-C3-C5-C6 -57°; C3-C5-C6-O7 -177°; C5-C6-O7-H16 180° | 0.085
5: C1-O2-C3-F4 67°; O2-C3-C5-C6 -179°; C3-C5-C6-O7 -178°; C5-C6-O7-H16 -66° | 0.098

CO[C@@H](F)COc1ccccc1:

1: C1-O2-C3-F4 66°; O2-C3-C5-O6 171°; C3-C5-O6-C7 178°; C5-O6-C7-C8 179° | 0.000
2: C1-O2-C3-F4 72°; O2-C3-C5-O6 74°; C3-C5-O6-C7 180°; C5-O6-C7-C8 3° | 0.004
3: C1-O2-C3-F4 66°; O2-C3-C5-O6 171°; C3-C5-O6-C7 -79°; C5-O6-C7-C8 -2° | 0.036
4: C1-O2-C3-F4 68°; O2-C3-C5-O6 173°; C3-C5-O6-C7 100°; C5-O6-C7-C8 165° | 0.052

CO[C@@H](F)CS(C)(=O)=O:

1: C1-O2-C3-F4 72°; O2-C3-C5-S6 70°; C3-C5-S6-C7 -80° | 0.000
2: C1-O2-C3-F4 69°; O2-C3-C5-S6 172°; C3-C5-S6-C7 75° | 0.021
3: C1-O2-C3-F4 73°; O2-C3-C5-S6 72°; C3-C5-S6-C7 162° | 0.129
4: C1-O2-C3-F4 67°; O2-C3-C5-S6 159°; C3-C5-S6-C7 -175° | 0.156

CO[C@@H](F)C[N+](=O)[O-]:

1: C1-O2-C3-F4 74°; O2-C3-C5-N6 67°; C3-C5-N6-O7 -133° | 0.000
2: C1-O2-C3-F4 69°; O2-C3-C5-N6 179°; C3-C5-N6-O7 130° | 0.013
3: C1-O2-C3-F4 -63°; O2-C3-C5-N6 58°; C3-C5-N6-O7 71° | 0.088
4: C1-O2-C3-F4 -63°; O2-C3-C5-N6 173°; C3-C5-N6-O7 126° | 0.127
5: C1-O2-C3-F4 66°; O2-C3-C5-N6 -48°; C3-C5-N6-O7 105° | 0.131

CO[C@@H](F)C[SiH3]:

1: C1-O2-C3-F4 67°; O2-C3-C5-Si6 -50° | 0.000
2: C1-O2-C3-F4 66°; O2-C3-C5-Si6 -171° | 0.012
3: C1-O2-C3-F4 -64°; O2-C3-C5-Si6 55° | 0.074
4: C1-O2-C3-F4 -68°; O2-C3-C5-Si6 177° | 0.101
5: C1-O2-C3-F4 157°; O2-C3-C5-Si6 -172° | 0.197